**Proton affinities (computed, isolated molecules, 298.15 K, machine-learned potential, ±2 kJ/mol)**

CSCCC(C)S

ion formed	atom	proton affinity (kJ/mol)
C[SH+]CCC(C)S	S	859.8
CSCCC(C)[SH2+]	S	817.6

COC1CC(Cl)C(=O)O1

ion formed	atom	proton affinity (kJ/mol)
COC1CC(Cl)C(=[OH+])O1	O	831.4
C[OH+]C1CC(Cl)C(=O)O1	O	781.2

N#Cc1ccc(Cl)cc1

ion formed	atom	proton affinity (kJ/mol)
[NH+]#Cc1ccc(Cl)cc1	N	803.6

CC(=O)OC1CCC(C#N)CC1S(C)(=O)=O

ion formed	atom	proton affinity (kJ/mol)
CC(=O)OC1CCC(C#N)CC1S(C)(=O)=[OH+]	O	855.5
CC(=[OH+])OC1CCC(C#N)CC1S(C)(=O)=O	O	833.0
CC(=O)OC1CCC(C#[NH+])CC1S(C)(=O)=O	N	802.5

NC(=O)CCCO

ion formed	atom	proton affinity (kJ/mol)
NC(=[OH+])CCCO	O	933.3

COc1ccc(C=CC=NCl)cc1

ion formed	atom	proton affinity (kJ/mol)
COc1ccc(C=CC=[NH+]Cl)cc1	N	923.7
C[OH+]c1ccc(C=CC=NCl)cc1	O	768.9

CC(=O)OCC(=O)C=Cc1ccc(C)cc1

ion formed	atom	proton affinity (kJ/mol)
CC(=O)OCC(=[OH+])C=Cc1ccc(C)cc1	O	919.5

C=CC1C(=O)NC(=O)C1c1ccc(Cl)cc1

ion formed	atom	proton affinity (kJ/mol)
C=CC1C(=O)NC(=[OH+])C1c1ccc(Cl)cc1	O	841.3
C=CC1C(=[OH+])NC(=O)C1c1ccc(Cl)cc1	O	838.9

N#Cc1scc2c1C(C(F)(F)F)CCC2

ion formed	atom	proton affinity (kJ/mol)
[NH+]#Cc1scc2c1C(C(F)(F)F)CCC2	N	828.2

BrC1COCCSC1

ion formed	atom	proton affinity (kJ/mol)
BrC1COCC[SH+]C1	S	840.3
BrC1C[OH+]CCSC1	O	819.2

NCCC(N)=C=O

ion formed	atom	proton affinity (kJ/mol)
NC(=C=O)CC[NH3+]	N	951.8
NCCC([NH3+])=C=O	N	935.7

CC(C(N)=O)C(=O)NC[N+](=O)[O-]

ion formed	atom	proton affinity (kJ/mol)
CC(C(=O)NC[N+](=O)[O-])C(N)=[OH+]	O	888.1